# Calculated geometry (isolated molecules, Å, at the energy minimum)

35
C11H22O2
H 0.5191 -3.1391 -1.8431
H 3.1942 -1.7656 -1.2802
C 2.5917 -2.0283 -0.4120
H 2.9327 0.3547 -1.5939
H -2.3040 1.6081 -1.3508
O -0.2594 0.3819 -0.5119
H 0.0312 2.4013 -0.8090
C 0.5474 -2.0486 -1.8493
H -3.8703 1.3770 0.6343
C -0.7794 1.3004 2.1492
H 1.5325 0.2934 0.4981
H 1.4473 0.5004 -2.5472
H 0.3878 -3.1911 0.6251
H -0.6970 -1.7958 0.5739
H -2.7602 0.9359 2.8763
C 1.8994 0.6945 -1.5758
H 2.6033 -3.1148 -0.3190
H -0.3530 1.6500 3.0868
H -2.4859 2.5806 2.3025
H 1.9202 1.7707 -1.4161
H 3.0696 -1.6116 0.4767
C -2.2778 1.5280 2.0967
C -2.0250 1.9206 -0.3451
C -0.5306 1.7169 -0.1718
H -2.2254 2.9897 -0.2537
H 1.1385 -1.7388 -2.7110
H -2.6823 0.0829 0.5544
C 1.1494 -1.5391 -0.5412
H -0.5592 0.2345 2.0431
H -0.4689 -1.6792 -1.9769
C 1.1189 -0.0022 -0.4723
O -0.0996 2.0338 1.1319
C 0.3459 -2.1012 0.6318
C -2.8062 1.1555 0.7163
H 0.7551 -1.7553 1.5832

Structure: C[C@@H](O[C@H]1CCCCO1)C(C)(C)C